Proton affinities of CC(=O)OCCC#N (computed, isolated molecules, 298.15 K, from a machine-learned potential, ±1.9 kJ/mol)

ion formed: atom; proton affinity (kJ/mol)
CC(=[OH+])OCCC#N: O; 810.9
CC(=O)OCCC#[NH+]: N; 792.3
CC(=O)[OH+]CCC#N: O; 733.5